Conformers, calculated (gas phase, atoms numbered as in the SMILES, hydrogens last, ±0.1 kcal/mol)

N[C@@H]1CC[C@@H]([N+](=O)[O-])C1:

| conformer | shape | ΔE (kcal/mol) |
| --- | --- | --- |
| 1 | H10-N1-C2-C3 -66°; C4-C5-N6-O7 -129° | 0.00 |
| 2 | H10-N1-C2-C3 -63°; C4-C5-N6-O7 68° | 1.20 |
| 3 | H10-N1-C2-C3 54°; C4-C5-N6-O7 53° | 2.14 |
| 4 | H10-N1-C2-C3 174°; C4-C5-N6-O7 51° | 2.26 |

N[C@@H]1CC[C@H]([N+](=O)[O-])C1:

| conformer | shape | ΔE (kcal/mol) |
| --- | --- | --- |
| 1 | H10-N1-C2-C3 171°; C4-C5-N6-O7 -150° | 0.00 |
| 2 | H10-N1-C2-C3 -53°; C4-C5-N6-O7 -59°; hydrogen bond N1-H···O7 2.29 Å | 0.33 |
| 3 | H10-N1-C2-C3 -65°; C4-C5-N6-O7 -52° | 0.61 |
| 4 | H10-N1-C2-C3 63°; C4-C5-N6-O7 -52° | 0.81 |
| 5 | H10-N1-C2-C3 179°; C4-C5-N6-O7 -48° | 1.06 |

NCc1cccc(OCBr)c1:

| conformer | shape | ΔE (kcal/mol) |
| --- | --- | --- |
| 1 | H12-N1-C2-C3 -67°; N1-C2-C3-C4 136°; C6-C7-O8-C9 -179°; C7-O8-C9-Br10 -77° | 0.00 |
| 2 | H12-N1-C2-C3 -175°; N1-C2-C3-C4 35°; C6-C7-O8-C9 174°; C7-O8-C9-Br10 79° | 0.43 |
| 3 | H12-N1-C2-C3 -65°; N1-C2-C3-C4 -42°; C6-C7-O8-C9 -3°; C7-O8-C9-Br10 77° | 0.45 |
| 4 | H12-N1-C2-C3 -176°; N1-C2-C3-C4 42°; C6-C7-O8-C9 -5°; C7-O8-C9-Br10 78° | 0.47 |
| 5 | H12-N1-C2-C3 58°; N1-C2-C3-C4 91°; C6-C7-O8-C9 -8°; C7-O8-C9-Br10 80° | 0.53 |